Calculated conformers (gas phase, atoms numbered as in the SMILES, hydrogens last, from a machine-learned potential, ±0.4 kJ/mol)

O=C(/C=C\[C@H](O)Br)OC(F)(F)F:

conformer: shape | ΔE (kJ/mol)
- 1: O1-C2-C3-C4 4°; C3-C4-C5-O6 25°; C4-C5-O6-H16 -44°; O1-C2-O8-C9 -1°; C2-O8-C9-F10 62°; hydrogen bond O6-H···O1 1.74 Å | 0.00
- 2: O1-C2-C3-C4 -1°; C3-C4-C5-O6 -147°; C4-C5-O6-H16 177°; O1-C2-O8-C9 0°; C2-O8-C9-F10 62° | 3.61
- 3: O1-C2-C3-C4 -180°; C3-C4-C5-O6 -149°; C4-C5-O6-H16 178°; O1-C2-O8-C9 1°; C2-O8-C9-F10 -62° | 11.28
- 4: O1-C2-C3-C4 14°; C3-C4-C5-O6 -80°; C4-C5-O6-H16 86°; O1-C2-O8-C9 -1°; C2-O8-C9-F10 -61°; hydrogen bond O6-H···O1 2.19 Å | 17.94

16
O=C(/C=C\[C@H](O)Br)OC(F)(F)F conformer 1, 0.00 kJ/mol
O -0.9240 -0.3352 -0.8043
C -0.3086 0.5446 -0.2636
C 0.7656 0.4443 0.7287
C 1.3353 -0.6824 1.1831
C 1.1394 -2.1133 0.8040
O 0.6803 -2.4264 -0.4278
Br -0.0569 -2.8003 2.2799
O -0.5673 1.8743 -0.4994
C -1.5604 2.1950 -1.3967
F -2.7385 1.7493 -1.0035
F -1.3009 1.7262 -2.6032
F -1.5984 3.5116 -1.4504
H 1.0812 1.3874 1.1485
H 2.0658 -0.5613 1.9736
H 2.0494 -2.6740 0.9842
H -0.0619 -1.8398 -0.6532

16
O=C(/C=C\[C@H](O)Br)OC(F)(F)F conformer 2, 3.61 kJ/mol
O -1.0002 0.1984 -0.7972
C 0.0276 0.6858 -0.4311
C 0.9931 0.1554 0.5429
C 0.8291 -1.0021 1.1924
C -0.3172 -1.9395 1.0793
O -0.5038 -2.5245 2.3148
Br 0.2011 -3.3021 -0.2779
O 0.4991 1.9025 -0.8998
C -0.2551 2.5673 -1.8315
F -1.4487 2.8887 -1.3630
F -0.4049 1.8649 -2.9402
F 0.3980 3.6780 -2.1196
H 1.8767 0.7508 0.7128
H 1.5918 -1.3298 1.8878
H -1.2107 -1.4995 0.6554
H -1.2759 -3.0945 2.2749

16
O=C(/C=C\[C@H](O)Br)OC(F)(F)F conformer 3, 11.28 kJ/mol
O -0.6562 2.1639 -1.5170
C -0.2574 1.2174 -0.9091
C 1.0664 0.6045 -1.0964
C 1.6100 -0.4486 -0.4748
C 1.0580 -1.2999 0.6114
O 2.1208 -1.7339 1.3771
Br 0.1477 -2.8392 -0.2666
O -1.0094 0.5682 0.0570
C -2.2740 1.0338 0.3116
F -2.2635 2.2784 0.7550
F -2.7705 0.2541 1.2571
F -3.0531 0.9614 -0.7505
H 1.6317 1.1010 -1.8709
H 2.6016 -0.7590 -0.7811
H 0.2654 -0.8449 1.1888
H 1.7827 -2.2572 2.1084

16
O=C(/C=C\[C@H](O)Br)OC(F)(F)F conformer 4, 17.94 kJ/mol
O 0.5942 -0.4729 0.8915
C 0.0842 0.5093 0.4279
C -0.3500 0.7190 -0.9594
C -0.4726 -0.2912 -1.8289
C -0.2124 -1.7332 -1.4788
O 1.1482 -2.0385 -1.4884
Br -1.0869 -2.8635 -2.7917
O -0.1674 1.6461 1.1646
C 0.1714 1.6448 2.4964
F -0.4834 0.7148 3.1680
F -0.1680 2.8283 2.9678
F 1.4684 1.4713 2.6744
H -0.5613 1.7358 -1.2532
H -0.7613 -0.0733 -2.8479
H -0.6747 -1.9965 -0.5315
H 1.4717 -1.8000 -0.6108

O=C(/C=C/[C@H](O)C(=O)O)c1cccs1:

- 1: O1-C2-C3-C4 4°; C3-C4-C5-O6 -124°; C4-C5-O6-H18 -116°; C4-C5-C7-O8 115°; C5-C7-O9-H19 179°; hydrogen bond O6-H···O8 2.05 Å | 0.00
- 2: O1-C2-C3-C4 -143°; C3-C4-C5-O6 8°; C4-C5-O6-H18 -117°; C4-C5-C7-O8 120°; C5-C7-O9-H19 179°; hydrogen bond O6-H···O8 2.06 Å | 0.59
- 3: O1-C2-C3-C4 146°; C3-C4-C5-O6 2°; C4-C5-O6-H18 -120°; C4-C5-C7-O8 122°; C5-C7-O9-H19 -179°; hydrogen bond O6-H···O8 2.06 Å | 0.77
- 4: O1-C2-C3-C4 5°; C3-C4-C5-O6 -126°; C4-C5-O6-H18 -115°; C4-C5-C7-O8 115°; C5-C7-O9-H19 179°; hydrogen bond O6-H···O8 2.06 Å | 2.33
- 5: O1-C2-C3-C4 145°; C3-C4-C5-O6 -127°; C4-C5-O6-H18 -119°; C4-C5-C7-O8 116°; C5-C7-O9-H19 180°; hydrogen bond O6-H···O8 2.05 Å | 3.31

O=C(/C=C\[C@H](O)C(=O)O)c1cccs1:

- 1: O1-C2-C3-C4 -28°; C3-C4-C5-O6 -147°; C4-C5-O6-H18 -114°; C4-C5-C7-O8 110°; C5-C7-O9-H19 -3°; hydrogen bond O6-H···O8 1.99 Å; hydrogen bond O9-H···O1 1.71 Å | 0.00
- 2: O1-C2-C3-C4 -27°; C3-C4-C5-O6 -148°; C4-C5-O6-H18 -115°; C4-C5-C7-O8 111°; C5-C7-O9-H19 -3°; hydrogen bond O6-H···O8 1.98 Å; hydrogen bond O9-H···O1 1.70 Å | 2.47
- 3: O1-C2-C3-C4 15°; C3-C4-C5-O6 -63°; C4-C5-O6-H18 70°; C4-C5-C7-O8 -41°; C5-C7-O9-H19 -5°; hydrogen bond O6-H···O1 1.82 Å; hydrogen bond O9-H···O6 1.89 Å | 11.73

O=C(/C=C/[C@H](O)C(F)(F)F)c1ccc(Cl)cc1:

- 1: O1-C2-C3-C4 14°; C3-C4-C5-O6 -2°; C4-C5-O6-H21 176°; C4-C5-C7-F8 59°; O1-C2-C11-C12 -166° | 0.00
- 2: O1-C2-C3-C4 -10°; C3-C4-C5-O6 -9°; C4-C5-O6-H21 -63°; C4-C5-C7-F8 66°; O1-C2-C11-C12 165° | 2.52
- 3: O1-C2-C3-C4 147°; C3-C4-C5-O6 -7°; C4-C5-O6-H21 175°; C4-C5-C7-F8 58°; O1-C2-C11-C12 -27° | 4.41
- 4: O1-C2-C3-C4 -147°; C3-C4-C5-O6 -132°; C4-C5-O6-H21 -180°; C4-C5-C7-F8 54°; O1-C2-C11-C12 -152° | 7.02
- 5: O1-C2-C3-C4 151°; C3-C4-C5-O6 -129°; C4-C5-O6-H21 -179°; C4-C5-C7-F8 174°; O1-C2-C11-C12 -27° | 7.35

O=C(/C=C\[C@H](O)C(F)(F)F)c1ccco1:

- 1: O1-C2-C3-C4 15°; C3-C4-C5-O6 -71°; C4-C5-O6-H19 73°; C4-C5-C7-F8 -177°; O1-C2-C11-C12 -2°; hydrogen bond O6-H···O1 1.94 Å | 0.00
- 2: O1-C2-C3-C4 4°; C3-C4-C5-O6 29°; C4-C5-O6-H19 -48°; C4-C5-C7-F8 -171°; O1-C2-C11-C12 0°; hydrogen bond O6-H···O1 1.71 Å | 3.48
- 3: O1-C2-C3-C4 19°; C3-C4-C5-O6 -73°; C4-C5-O6-H19 73°; C4-C5-C7-F8 62°; O1-C2-C11-C12 -176°; hydrogen bond O6-H···O1 1.96 Å | 4.63
- 4: O1-C2-C3-C4 15°; C3-C4-C5-O6 -70°; C4-C5-O6-H19 74°; C4-C5-C7-F8 -177°; O1-C2-C11-C12 -179°; hydrogen bond O6-H···O1 1.93 Å | 4.76
- 5: O1-C2-C3-C4 -10°; C3-C4-C5-O6 -143°; C4-C5-O6-H19 175°; C4-C5-C7-F8 174°; O1-C2-C11-C12 -1° | 8.70

O=C(/C=C/[C@H](O)C(F)F)[C@H]1CO1:

- 1: O1-C2-C3-C4 -2°; C3-C4-C5-O6 1°; C4-C5-O6-H16 179°; C4-C5-C7-F8 180°; O1-C2-C10-C11 134° | 0.00
- 2: O1-C2-C3-C4 -4°; C3-C4-C5-O6 -145°; C4-C5-O6-H16 -179°; C4-C5-C7-F8 175°; O1-C2-C10-C11 133° | 5.40
- 3: O1-C2-C3-C4 -1°; C3-C4-C5-O6 2°; C4-C5-O6-H16 -173°; C4-C5-C7-F8 180°; O1-C2-C10-C11 134° | 6.77
- 4: O1-C2-C3-C4 -172°; C3-C4-C5-O6 -131°; C4-C5-O6-H16 -178°; C4-C5-C7-F8 176°; O1-C2-C10-C11 46° | 19.03
- 5: O1-C2-C3-C4 -173°; C3-C4-C5-O6 4°; C4-C5-O6-H16 75°; C4-C5-C7-F8 -171°; O1-C2-C10-C11 40° | 20.93